Reaction energies (computed, gas phase, 298.15 K, from a machine-learned potential, ±3 kJ/mol)

reaction: type | reaction enthalpy (kJ/mol) | ΔG (kJ/mol)
- CCc1cccc(C2CC2)c1S + chlorine (ClCl) → CCc1cccc(C2(Cl)CC2)c1S + hydrogen chloride (Cl): chlorination of a saturated carbon | -121.6 | -118.2
- CCc1cccc(C2CC2)c1S + chlorine (ClCl) → CCc1c(Cl)ccc(C2CC2)c1S + hydrogen chloride (Cl): chlorination of the aromatic ring | -122.9 | -120.5
- CCc1cccc(C2CC2)c1S + hydrogen ([H][H]) → CCCc1cccc(CC)c1S: opening of the three-membered ring with hydrogen | -145.5 | -114.8
- CCc1cccc(C2CC2)c1S + nitric acid (O[N+](=O)[O-]) → CCc1c([N+](=O)[O-])ccc(C2CC2)c1S + water (O): nitration of the aromatic ring with nitric acid | -115.6 | -107.9
- CCc1cccc(C2CC2)c1S + hydrogen ([H][H]) → CCc1cccc(C(C)C)c1S: opening of the three-membered ring with hydrogen | -144.8 | -111.5
- CCc1cccc(C2CC2)c1S + chlorine (ClCl) → CC(Cl)c1cccc(C2CC2)c1S + hydrogen chloride (Cl): chlorination of a saturated carbon | -122.9 | -119.5
- CCc1cccc(C2CC2)c1S + methane (C) → ethane (CC) + Cc1cccc(C2CC2)c1S: exchange of groups with methane | 9.1 | 5.1
- CCc1cccc(C2CC2)c1S + chlorine (ClCl) → CCc1ccc(Cl)c(C2CC2)c1S + hydrogen chloride (Cl): chlorination of the aromatic ring | -114.1 | -110.8